**Calculated reaction energies (gas phase, 298.15 K, ±0.5 kcal/mol)**

| reaction | heat of reaction (kcal/mol) | ΔG (kcal/mol) | log10 K |
| --- | --- | --- | --- |
| C=CCNC(=O)CO -> C#CCNC(=O)CO + [H][H] (hydrogen) | 42.4 | 33.3 | -24.4 |